Calculated deprotonation enthalpies (gas phase, 298.15 K, ±2 kJ/mol)

Cc1ccc(NO)nc1:

ion formed: atom; deprotonation enthalpy (kJ/mol)
- Cc1ccc([N-]O)nc1: N; 1464
- Cc1ccc(N[O-])nc1: O; 1495

Cc1ccc(O)c(O)c1:

- Cc1ccc(O)c([O-])c1: O; 1421
- Cc1ccc([O-])c(O)c1: O; 1423

Cc1cccc(NN)c1:

- Cc1cccc([N-]N)c1: N; 1519
- Cc1cccc(N[NH-])c1: N; 1594

Cc1ccccc1NN:

- Cc1ccccc1[N-]N: N; 1515
- Cc1ccccc1N[NH-]: N; 1593

Cc1ccnc(NN)n1:

- Cc1ccnc([N-]N)n1: N; 1496